**Isomers of C5H9FO2, computed (gas phase, 298.15 K, ±0.18 kcal/mol)**

isomer: ΔH relative to the lowest isomer listed (kcal/mol)
CO[C@@H]1C[C@@H](F)CO1: 0.0
CO[C@@H]1C[C@H](F)CO1: 1.3